## Conformers (calculated, gas phase, atoms numbered as in the SMILES, hydrogens last, machine-learned potential, ±0.4 kJ/mol)

### C=C(CO/C=C/C(=O)OC)c1ccc(Cl)cc1

| conformer | shape | relative energy (kJ/mol) |
| --- | --- | --- |
| 1 | C1-C2-C3-O4 -126°; C2-C3-O4-C5 -177°; C3-O4-C5-C6 0°; C5-C6-C7-O8 0°; C6-C7-O9-C10 180° | 0.00 |
| 2 | C1-C2-C3-O4 -4°; C2-C3-O4-C5 180°; C3-O4-C5-C6 0°; C5-C6-C7-O8 0°; C6-C7-O9-C10 180° | 1.14 |
| 3 | C1-C2-C3-O4 -9°; C2-C3-O4-C5 -81°; C3-O4-C5-C6 5°; C5-C6-C7-O8 0°; C6-C7-O9-C10 180° | 2.52 |
| 4 | C1-C2-C3-O4 -9°; C2-C3-O4-C5 -81°; C3-O4-C5-C6 5°; C5-C6-C7-O8 179°; C6-C7-O9-C10 180° | 5.21 |

### C=C(CO/C=C\C(=O)OC)c1ccc(Cl)cc1

| conformer | shape | relative energy (kJ/mol) |
| --- | --- | --- |
| 1 | C1-C2-C3-O4 -113°; C2-C3-O4-C5 72°; C3-O4-C5-C6 -162°; C5-C6-C7-O8 6°; C6-C7-O9-C10 -179° | 0.00 |
| 2 | C1-C2-C3-O4 -137°; C2-C3-O4-C5 62°; C3-O4-C5-C6 -161°; C5-C6-C7-O8 0°; C6-C7-O9-C10 -179° | 4.18 |
| 3 | C1-C2-C3-O4 -117°; C2-C3-O4-C5 178°; C3-O4-C5-C6 167°; C5-C6-C7-O8 -6°; C6-C7-O9-C10 180° | 4.35 |
| 4 | C1-C2-C3-O4 -111°; C2-C3-O4-C5 73°; C3-O4-C5-C6 -164°; C5-C6-C7-O8 -175°; C6-C7-O9-C10 179° | 4.39 |
| 5 | C1-C2-C3-O4 139°; C2-C3-O4-C5 -52°; C3-O4-C5-C6 -24°; C5-C6-C7-O8 -25°; C6-C7-O9-C10 177° | 6.08 |

### C=C(CO/C=C/C(C)(C)C)C(C)(C)C

| conformer | shape | relative energy (kJ/mol) |
| --- | --- | --- |
| 1 | C1-C2-C3-O4 -13°; C2-C3-O4-C5 -80°; C3-O4-C5-C6 5°; C5-C6-C7-C8 122°; C1-C2-C11-C12 -10° | 0.00 |
| 2 | C1-C2-C3-O4 10°; C2-C3-O4-C5 180°; C3-O4-C5-C6 -1°; C5-C6-C7-C8 -2°; C1-C2-C11-C12 10° | 0.51 |
| 3 | C1-C2-C3-O4 135°; C2-C3-O4-C5 -77°; C3-O4-C5-C6 4°; C5-C6-C7-C8 2°; C1-C2-C11-C12 -104° | 0.88 |
| 4 | C1-C2-C3-O4 -96°; C2-C3-O4-C5 -175°; C3-O4-C5-C6 -2°; C5-C6-C7-C8 -123°; C1-C2-C11-C12 12° | 1.14 |

### C=C(CO/C=C\C(C)(C)C)C(C)(C)C

| conformer | shape | relative energy (kJ/mol) |
| --- | --- | --- |
| 1 | C1-C2-C3-O4 125°; C2-C3-O4-C5 -176°; C3-O4-C5-C6 -171°; C5-C6-C7-C8 -60°; C1-C2-C11-C12 -96° | 0.00 |
| 2 | C1-C2-C3-O4 -126°; C2-C3-O4-C5 73°; C3-O4-C5-C6 -173°; C5-C6-C7-C8 -127°; C1-C2-C11-C12 -21° | 0.02 |
| 3 | C1-C2-C3-O4 6°; C2-C3-O4-C5 178°; C3-O4-C5-C6 163°; C5-C6-C7-C8 -179°; C1-C2-C11-C12 7° | 1.56 |
| 4 | C1-C2-C3-O4 90°; C2-C3-O4-C5 -93°; C3-O4-C5-C6 160°; C5-C6-C7-C8 -67°; C1-C2-C11-C12 110° | 3.49 |
| 5 | C1-C2-C3-O4 0°; C2-C3-O4-C5 180°; C3-O4-C5-C6 -161°; C5-C6-C7-C8 -126°; C1-C2-C11-C12 -122° | 5.77 |